# Geometry, calculated (isolated molecules, Å, at the energy minimum)

23
C7H12NO2P
H 1.2519 -0.0582 3.5403
H 0.4256 2.6084 -1.9793
H -0.5744 0.8055 2.0562
C -1.1048 -0.5861 -1.9512
C 0.9235 -1.9823 1.3763
H 0.7120 0.3199 -1.3689
H 1.7899 -2.6145 1.5711
O -1.3093 2.2628 -2.9208
P 1.4985 -0.2604 1.0989
H -2.7072 -1.1142 -3.0571
O -0.7251 -1.7069 -1.6667
C -0.3358 0.6232 -1.4156
N -2.2206 -0.3284 -2.6649
C -0.4135 1.9227 -2.1815
H 0.4277 -2.3289 0.4710
H 2.2634 1.2340 2.8587
H 0.2348 -2.0491 2.2194
C -0.1190 0.5788 1.0953
C 2.0233 0.1732 2.8043
H -2.3827 0.6040 -3.0091
C -0.8026 0.9095 -0.0059
H 2.9233 -0.3888 3.0509
H -1.7788 1.3757 0.0784

Structure: CP(C)/C=C\[C@H](C=O)C(N)=O

29
C10H17OP
O -2.8257 0.4321 -2.2602
H 2.9142 -4.3021 -0.6202
C -0.3644 2.3705 0.7481
H 2.7174 -2.1576 1.8078
H 0.3104 -1.6570 0.8238
H 0.6467 2.6924 0.5094
H -1.7218 3.7864 1.8845
C 0.7523 -1.2871 -0.1015
P 2.3649 -1.9377 -0.6214
C -1.2067 1.7215 -0.3718
C 3.2750 -1.7458 0.9651
H -0.9334 2.1337 -1.3442
H 1.3169 -4.0173 -1.3131
C -2.2582 -0.2792 -1.4687
C 1.9905 -3.7350 -0.5057
H 0.5370 0.0029 -1.7364
H -2.9690 1.8522 0.9102
H 1.5323 -3.9956 0.4496
C -1.2451 0.2094 -0.4521
C -2.4385 2.4694 0.1829
H -0.3328 1.7243 1.6272
H -1.2557 4.3074 0.2564
H -3.1502 2.8668 -0.5348
H 3.4690 -0.6901 1.1477
C -1.4673 3.4441 0.8847
C 0.0938 -0.3697 -0.8163
H 4.2333 -2.2597 0.8921
H -1.5457 -0.2093 0.5160
H -2.4392 -1.3698 -1.4589

Structure: CP(C)/C=C/[C@H](C=O)C1CCC1